Conformers (computed, isolated molecules, atoms numbered as in the SMILES, hydrogens last, ±0.1 kcal/mol)

**CC(=O)Nc1cccc(C(=O)NCC(F)(F)F)c1**

conformer	shape	relative energy (kcal/mol)
1	C1-C2-N4-C5 176°; C2-N4-C5-C6 -169°; C8-C9-C10-O11 -21°; C9-C10-N12-C13 -178°; C10-N12-C13-C14 104°	0.00
2	C1-C2-N4-C5 -176°; C2-N4-C5-C6 168°; C8-C9-C10-O11 18°; C9-C10-N12-C13 -178°; C10-N12-C13-C14 107°	0.13
3	C1-C2-N4-C5 178°; C2-N4-C5-C6 3°; C8-C9-C10-O11 159°; C9-C10-N12-C13 179°; C10-N12-C13-C14 -116°	0.32
4	C1-C2-N4-C5 178°; C2-N4-C5-C6 3°; C8-C9-C10-O11 166°; C9-C10-N12-C13 178°; C10-N12-C13-C14 -107°	0.40
5	C1-C2-N4-C5 -178°; C2-N4-C5-C6 7°; C8-C9-C10-O11 28°; C9-C10-N12-C13 -180°; C10-N12-C13-C14 118°	1.42

**CC(=O)Nc1cccc(C(=O)NCCO)c1**

conformer	shape	relative energy (kcal/mol)
1	C1-C2-N4-C5 -178°; C2-N4-C5-C6 2°; C8-C9-C10-O11 160°; C9-C10-N12-C13 175°; C10-N12-C13-C14 72°; hydrogen bond O15-H···O11 1.86 Å	0.00
2	C1-C2-N4-C5 178°; C2-N4-C5-C6 175°; C8-C9-C10-O11 17°; C9-C10-N12-C13 176°; C10-N12-C13-C14 83°	1.06
3	C1-C2-N4-C5 175°; C2-N4-C5-C6 -168°; C8-C9-C10-O11 -19°; C9-C10-N12-C13 -174°; C10-N12-C13-C14 81°	1.15
4	C1-C2-N4-C5 -176°; C2-N4-C5-C6 1°; C8-C9-C10-O11 27°; C9-C10-N12-C13 -176°; C10-N12-C13-C14 -69°; hydrogen bond O15-H···O11 1.86 Å	1.50
5	C1-C2-N4-C5 -178°; C2-N4-C5-C6 -5°; C8-C9-C10-O11 -28°; C9-C10-N12-C13 -173°; C10-N12-C13-C14 -69°; hydrogen bond O15-H···O11 1.87 Å	1.61

**CC(=O)Nc1cccc(C(=O)NCF)c1**

conformer	shape	relative energy (kcal/mol)
1	C1-C2-N4-C5 -177°; C2-N4-C5-C6 167°; C8-C9-C10-O11 18°; C9-C10-N12-C13 -173°; C10-N12-C13-F14 91°	0.00
2	C1-C2-N4-C5 178°; C2-N4-C5-C6 3°; C8-C9-C10-O11 159°; C9-C10-N12-C13 173°; C10-N12-C13-F14 -93°	0.28
3	C1-C2-N4-C5 -177°; C2-N4-C5-C6 0°; C8-C9-C10-O11 141°; C9-C10-N12-C13 -11°; C10-N12-C13-F14 98°	2.61
4	C1-C2-N4-C5 176°; C2-N4-C5-C6 5°; C8-C9-C10-O11 140°; C9-C10-N12-C13 -11°; C10-N12-C13-F14 99°	2.61
5	C1-C2-N4-C5 178°; C2-N4-C5-C6 4°; C8-C9-C10-O11 39°; C9-C10-N12-C13 12°; C10-N12-C13-F14 -99°	2.65

**CC(=O)Nc1cccc(C(=O)NCO)c1**

conformer	shape	relative energy (kcal/mol)
1	C1-C2-N4-C5 -176°; C2-N4-C5-C6 169°; C8-C9-C10-O11 17°; C9-C10-N12-C13 176°; C10-N12-C13-O14 -64°; hydrogen bond O14-H···O11 2.27 Å	0.00
2	C1-C2-N4-C5 179°; C2-N4-C5-C6 172°; C8-C9-C10-O11 18°; C9-C10-N12-C13 176°; C10-N12-C13-O14 -64°; hydrogen bond O14-H···O11 2.26 Å	0.05
3	C1-C2-N4-C5 -178°; C2-N4-C5-C6 -4°; C8-C9-C10-O11 -161°; C9-C10-N12-C13 176°; C10-N12-C13-O14 -64°; hydrogen bond O14-H···O11 2.28 Å	0.21
4	C1-C2-N4-C5 176°; C2-N4-C5-C6 4°; C8-C9-C10-O11 22°; C9-C10-N12-C13 175°; C10-N12-C13-O14 -65°	1.41

**CC(=O)Nc1cccc(C(=O)NC[N+](=O)[O-])c1**

conformer	shape	relative energy (kcal/mol)
1	C1-C2-N4-C5 -178°; C2-N4-C5-C6 170°; C8-C9-C10-O11 17°; C9-C10-N12-C13 173°; C10-N12-C13-N14 -77°	0.00
2	C1-C2-N4-C5 -178°; C2-N4-C5-C6 -2°; C8-C9-C10-O11 -160°; C9-C10-N12-C13 172°; C10-N12-C13-N14 -76°	0.42
3	C1-C2-N4-C5 176°; C2-N4-C5-C6 -168°; C8-C9-C10-O11 -15°; C9-C10-N12-C13 172°; C10-N12-C13-N14 -81°	0.50
4	C1-C2-N4-C5 -178°; C2-N4-C5-C6 1°; C8-C9-C10-O11 156°; C9-C10-N12-C13 169°; C10-N12-C13-N14 -83°	1.01
5	C1-C2-N4-C5 178°; C2-N4-C5-C6 -178°; C8-C9-C10-O11 -156°; C9-C10-N12-C13 172°; C10-N12-C13-N14 -78°	2.28

**CC(=O)OCNC(=O)c1cccc(C(C)(C)C)c1**

conformer	shape	relative energy (kcal/mol)
1	C1-C2-O4-C5 179°; C2-O4-C5-N6 68°; O4-C5-N6-C7 88°; C5-N6-C7-O8 6°; N6-C7-C9-C10 -19°	0.00
2	C1-C2-O4-C5 -180°; C2-O4-C5-N6 67°; O4-C5-N6-C7 92°; C5-N6-C7-O8 9°; N6-C7-C9-C10 23°	0.05
3	C1-C2-O4-C5 -180°; C2-O4-C5-N6 -67°; O4-C5-N6-C7 -94°; C5-N6-C7-O8 -9°; N6-C7-C9-C10 -25°	0.07
4	C1-C2-O4-C5 -180°; C2-O4-C5-N6 68°; O4-C5-N6-C7 88°; C5-N6-C7-O8 7°; N6-C7-C9-C10 -16°	0.08
5	C1-C2-O4-C5 -179°; C2-O4-C5-N6 68°; O4-C5-N6-C7 85°; C5-N6-C7-O8 8°; N6-C7-C9-C10 159°	0.20